# Conformers of C=CCO[C@@H](C=C)c1ccc(OC)cc1, computed (gas phase, atoms numbered as in the SMILES, hydrogens last, ±0.004 eV)

| conformer | shape | relative energy (eV) |
| --- | --- | --- |
| 1 | C1-C2-C3-O4 123°; C2-C3-O4-C5 -66°; C3-O4-C5-C6 171°; O4-C5-C6-C7 134°; O4-C5-C8-C9 136° | 0.000 |
| 2 | C1-C2-C3-O4 -7°; C2-C3-O4-C5 -81°; C3-O4-C5-C6 166°; O4-C5-C6-C7 -1°; O4-C5-C8-C9 128° | 0.008 |
| 3 | C1-C2-C3-O4 -1°; C2-C3-O4-C5 179°; C3-O4-C5-C6 167°; O4-C5-C6-C7 134°; O4-C5-C8-C9 -43° | 0.010 |
| 4 | C1-C2-C3-O4 -3°; C2-C3-O4-C5 173°; C3-O4-C5-C6 168°; O4-C5-C6-C7 -2°; O4-C5-C8-C9 134° | 0.011 |
| 5 | C1-C2-C3-O4 -126°; C2-C3-O4-C5 -176°; C3-O4-C5-C6 168°; O4-C5-C6-C7 134°; O4-C5-C8-C9 136° | 0.021 |